Bond lengths and angles of CC(C)(CCO)c1n[nH]c(C(=O)O/N=C/c2[nH]ncc2C(N)=O)n1, calculated (gas phase, atoms numbered as in the SMILES, hydrogens last):

| bond | length (Å) |
| --- | --- |
| C1-C2 | 1.529 |
| C2-C3 | 1.531 |
| C2-C4 | 1.547 |
| C4-C5 | 1.525 |
| C5-O6 | 1.412 |
| C2-C7 | 1.504 |
| C7:N8 | 1.330 |
| N8:N9 | 1.343 |
| N9:C10 | 1.338 |
| C10-C11 | 1.477 |
| C11=O12 | 1.198 |
| C11-O13 | 1.349 |
| O13-N14 | 1.411 |
| N14=C15 | 1.279 |
| C15-C16 | 1.450 |
| C16:N17 | 1.348 |
| N17:N18 | 1.340 |
| N18:C19 | 1.328 |
| C19:C20 | 1.411 |
| C20-C21 | 1.476 |
| C21-N22 | 1.361 |
| C21=O23 | 1.219 |
| C10:N24 | 1.318 |
| N24:C7 | 1.365 |
| C20:C16 | 1.388 |

| angle | value (degrees) |
| --- | --- |
| C1-C2-C3 | 109.1 |
| C1-C2-C4 | 107.6 |
| C1-C2-C7 | 109.0 |
| C3-C2-C4 | 111.1 |
| C3-C2-C7 | 108.3 |
| C4-C2-C7 | 111.6 |
| C2-C4-C5 | 119.2 |
| C4-C5-O6 | 115.1 |
| C2-C7-N8 | 123.3 |
| C2-C7-N24 | 123.1 |
| N8-C7-N24 | 113.6 |
| C7-N8-N9 | 102.9 |
| N8-N9-C10 | 110.3 |
| N9-C10-C11 | 120.2 |